Computed bonds broken and formed (gas phase, 298.15 K, bond dissociation enthalpies in kJ/mol, ±2 kJ/mol)

N=C(O)CCl + hydrogen peroxide (OO) → ON=C(O)CCl + water (O)
Broken: N-H in N=C(O)CCl 429, O-O in hydrogen peroxide (OO) 210
Formed: N-O in ON=C(O)CCl 289, H-O in water (O) 496
ΔH = 639 - 785 = -146 kJ/mol

NC(=O)C1CC(C2CC2)C(=O)O1 + hydrogen sulfide (S) → mercaptocyclopropane (SC1CC1) + NC(=O)C1CCC(=O)O1
Broken: C-C in NC(=O)C1CC(C2CC2)C(=O)O1 390, S-H in hydrogen sulfide (S) 380
Formed: C-S in mercaptocyclopropane (SC1CC1) 349, C-H in NC(=O)C1CCC(=O)O1 397
ΔH = 770 - 746 = 24 kJ/mol